Proton affinities, computed (isolated molecules, 298.15 K, ±0.5 kcal/mol)

**COC=CCc1ccc(OC)cc1**

ion formed,atom,proton affinity (kcal/mol)
COc1ccc(CC=C[OH+]C)cc1,O,201.4
COC=CCc1ccc([OH+]C)cc1,O,191.6

**COCC=CC(C)(C)C**

ion formed,atom,proton affinity (kcal/mol)
C[OH+]CC=CC(C)(C)C,O,199.7

**COCC=CCB(O)O**

ion formed,atom,proton affinity (kcal/mol)
C[OH+]CC=CCB(O)O,O,197.1

**COCC=CCBr**

ion formed,atom,proton affinity (kcal/mol)
C[OH+]CC=CCBr,O,200.1

**COCC=CCC=O**

ion formed,atom,proton affinity (kcal/mol)
C[OH+]CC=CCC=O,O,203.8

**COCC=CC[N+](=O)[O-]**

ion formed,atom,proton affinity (kcal/mol)
C[OH+]CC=CC[N+](=O)[O-],O,202.8